# Isomers (computed, gas phase, 298.15 K)

## C13H18N2O4S (±1.3 kJ/mol)

isomer: enthalpy above the lowest of these (kJ/mol)
COC(=O)[C@]1(O)CCc2nn([C@@H](O)C3CC3)c(CS)c21: 0.0
COC(=O)[C@]1(O)CCc2nn([C@H](O)C3CC3)c(CS)c21: 1.5

## C11H16O3S (±3 kJ/mol)

CC(C)Cc1cccc(OS(C)(=O)=O)c1: 0.0
CC(C)(C)COS(=O)(=O)c1ccccc1: 4.1
COC(=O)c1cc(C(C)(C)C)oc1SC: 12.3
Cc1ccc(C[C@H](O)[C@@H](O)[S@@](C)=O)cc1: 46.8
COc1ccc(C[C@](O)(OC)SC)cc1: 72.5

## C10H11N (±0.9 kJ/mol)

N=C/C=C/Cc1ccccc1: 0.0
N=C/C=C\Cc1ccccc1: 8.5